## Geometry, calculated (isolated molecules, Å, at the energy minimum)

23
C8H14S
C 0.923 -0.241 -2.487
H -2.046 0.034 -1.085
H -1.071 -1.217 2.290
C -1.057 -0.143 2.093
C 0.233 0.199 1.348
H -1.129 0.366 3.052
S 1.630 -0.696 2.073
C 0.890 0.370 -1.115
H 1.096 0.407 -3.332
H -2.926 -0.560 1.051
H 0.432 1.271 1.427
H -1.398 1.536 -0.451
C 2.060 -0.479 -1.532
C -0.097 -0.137 -0.106
H -0.160 -1.229 -0.187
C -2.187 0.237 1.111
H 1.067 1.439 -1.071
H 2.560 -0.243 1.226
H 2.141 -1.459 -1.086
H -2.713 1.133 1.440
H 3.000 0.011 -1.735
H 0.250 -1.066 -2.674
C -1.498 0.467 -0.250
SMILES: S[C@@H]1CCC[C@H]1C1CC1